Bonds broken and formed, computed (isolated molecules, 298.15 K, bond dissociation enthalpies in kJ/mol, ±2 kJ/mol)

O=C1NCC1C(F)F + C → CC1CNC1=O + FCF: ΔH 29.3 kJ/mol
  broken: C-C in O=C1NCC1C(F)F 397.6, C-H in C 438.0
  formed: C-C in CC1CNC1=O 381.2, C-H in FCF 425.1

O=C1NCC1C1CO1 + ClCl → ClC1CO1 + O=C1NCC1Cl: ΔH -66.9 kJ/mol
  broken: C-C in O=C1NCC1C1CO1 407.9, Cl-Cl in ClCl 242.0
  formed: C-Cl in ClC1CO1 373.3, C-Cl in O=C1NCC1Cl 343.5